Bonds broken and formed (calculated, gas phase, 298.15 K, bond dissociation enthalpies in kcal/mol, ±0.6 kcal/mol)

O=CCNS(=O)(=O)c1cccc(CO)c1 + C (methane) -> CCc1cccc(S(=O)(=O)NCC=O)c1 + O (water): ΔH -10.7 kcal/mol
  broken: C-O in O=CCNS(=O)(=O)c1cccc(CO)c1 81.8, C-H in C (methane) 104.7
  formed: C-C in CCc1cccc(S(=O)(=O)NCC=O)c1 78.6, O-H in O (water) 118.6

C#CCC(=O)N(C)CC#N + BrBr (bromine) -> CN(CC#N)C(=O)CBr + C#CBr (bromoacetylene): ΔH 6.3 kcal/mol
  broken: C-C in C#CCC(=O)N(C)CC#N 120.3, Br-Br in BrBr (bromine) 46.0
  formed: C-Br in CN(CC#N)C(=O)CBr 64.7, C-Br in C#CBr (bromoacetylene) 95.3

O=C(CBr)Nc1cccc(C2CC2)c1 + O (water) -> OC1CC1 (hydroxycyclopropane) + O=C(CBr)Nc1ccccc1: ΔH 16.4 kcal/mol
  broken: C-C in O=C(CBr)Nc1cccc(C2CC2)c1 113.2, O-H in O (water) 118.6
  formed: C-O in OC1CC1 (hydroxycyclopropane) 102.7, C-H in O=C(CBr)Nc1ccccc1 112.7